Calculated conformers (gas phase, atoms numbered as in the SMILES, hydrogens last, ±0.004 eV)

N#C[C@@H](Br)CC[C@H]1CO1

| conformer | shape | relative energy (eV) |
| --- | --- | --- |
| 1 | C2-C3-C5-C6 61°; C3-C5-C6-C7 67°; C5-C6-C7-C8 -141° | 0.000 |
| 2 | C2-C3-C5-C6 -56°; C3-C5-C6-C7 -179°; C5-C6-C7-C8 -139° | 0.041 |
| 3 | C2-C3-C5-C6 60°; C3-C5-C6-C7 176°; C5-C6-C7-C8 -142° | 0.042 |
| 4 | C2-C3-C5-C6 -180°; C3-C5-C6-C7 -51°; C5-C6-C7-C8 -127° | 0.053 |
| 5 | C2-C3-C5-C6 174°; C3-C5-C6-C7 -179°; C5-C6-C7-C8 -141° | 0.070 |

17
N#C[C@@H](Br)CC[C@H]1CO1 conformer 1, 0.000 eV
N 0.03 2.24 -2.26
C 0.67 1.50 -1.66
C 1.44 0.56 -0.84
Br 3.34 0.93 -1.08
C 1.07 0.68 0.64
C -0.40 0.36 0.90
C -0.73 -1.09 0.65
C -1.98 -1.50 0.01
O -0.75 -1.49 -0.73
H 1.28 -0.44 -1.22
H 1.30 1.69 0.97
H 1.71 -0.00 1.20
H -0.64 0.59 1.94
H -1.04 0.98 0.27
H -0.23 -1.80 1.29
H -2.69 -0.73 -0.29
H -2.38 -2.48 0.20

17
N#C[C@@H](Br)CC[C@H]1CO1 conformer 2, 0.041 eV
N 1.17 3.28 0.02
C 1.59 2.21 0.13
C 2.08 0.84 0.23
Br 2.57 0.50 2.10
C 1.07 -0.18 -0.27
C -0.29 -0.10 0.41
C -1.21 -1.16 -0.13
C -2.61 -0.89 -0.41
O -1.66 -0.96 -1.47
H 3.02 0.77 -0.31
H 1.51 -1.17 -0.14
H 0.95 -0.01 -1.34
H -0.18 -0.23 1.49
H -0.73 0.88 0.23
H -0.92 -2.19 0.08
H -3.00 0.10 -0.22
H -3.33 -1.70 -0.39

17
N#C[C@@H](Br)CC[C@H]1CO1 conformer 3, 0.042 eV
N 0.23 -3.64 0.12
C 0.17 -2.75 -0.62
C 0.10 -1.59 -1.51
Br -0.90 -2.08 -3.11
C -0.54 -0.39 -0.82
C 0.24 0.04 0.42
C -0.36 1.28 1.01
C 0.47 2.33 1.58
O -0.11 2.49 0.29
H 1.10 -1.35 -1.85
H -1.57 -0.64 -0.56
H -0.57 0.43 -1.54
H 0.23 -0.76 1.16
H 1.28 0.25 0.15
H -1.38 1.19 1.37
H 1.55 2.21 1.58
H 0.07 2.98 2.35

17
N#C[C@@H](Br)CC[C@H]1CO1 conformer 4, 0.053 eV
N 0.18 2.50 3.31
C -0.15 1.73 2.51
C -0.51 0.77 1.48
Br -2.45 0.59 1.46
C 0.04 1.19 0.12
C -0.31 0.23 -1.02
C 0.04 -1.19 -0.68
C 0.86 -2.02 -1.55
O 1.41 -1.43 -0.37
H -0.14 -0.21 1.76
H 1.12 1.24 0.23
H -0.32 2.19 -0.11
H -1.37 0.29 -1.26
H 0.25 0.54 -1.90
H -0.65 -1.71 -0.01
H 1.23 -1.61 -2.48
H 0.77 -3.10 -1.51

N#C[C@@H](Br)CCCCO

| conformer | shape | relative energy (eV) |
| --- | --- | --- |
| 1 | C2-C3-C5-C6 180°; C3-C5-C6-C7 -53°; C5-C6-C7-C8 -59°; C6-C7-C8-O9 74°; C7-C8-O9-H19 177° | 0.000 |
| 2 | C2-C3-C5-C6 -71°; C3-C5-C6-C7 63°; C5-C6-C7-C8 67°; C6-C7-C8-O9 -65°; C7-C8-O9-H19 -65° | 0.029 |
| 3 | C2-C3-C5-C6 173°; C3-C5-C6-C7 -178°; C5-C6-C7-C8 178°; C6-C7-C8-O9 -62°; C7-C8-O9-H19 -179° | 0.036 |
| 4 | C2-C3-C5-C6 63°; C3-C5-C6-C7 180°; C5-C6-C7-C8 -179°; C6-C7-C8-O9 -61°; C7-C8-O9-H19 178° | 0.044 |
| 5 | C2-C3-C5-C6 64°; C3-C5-C6-C7 180°; C5-C6-C7-C8 -175°; C6-C7-C8-O9 61°; C7-C8-O9-H19 70° | 0.046 |

19
N#C[C@@H](Br)CCCCO conformer 1, 0.000 eV
N -2.29 -2.16 -2.52
C -1.41 -1.84 -1.85
C -0.32 -1.37 -1.01
Br 1.23 -2.52 -1.32
C 0.00 0.09 -1.27
C 1.13 0.65 -0.41
C 1.00 0.46 1.10
C -0.24 1.06 1.72
O -1.37 0.26 1.38
H -0.59 -1.53 0.03
H 0.25 0.21 -2.32
H -0.92 0.64 -1.08
H 2.07 0.21 -0.74
H 1.20 1.72 -0.62
H 1.03 -0.61 1.35
H 1.87 0.91 1.57
H -0.38 2.09 1.37
H -0.12 1.10 2.81
H -2.14 0.62 1.82

19
N#C[C@@H](Br)CCCCO conformer 2, 0.029 eV
N 2.09 -0.64 -1.77
C 1.98 -0.47 -0.63
C 1.83 -0.31 0.81
Br 2.64 1.40 1.31
C 0.39 -0.44 1.31
C -0.58 0.68 0.95
C -0.87 0.92 -0.53
C -1.64 -0.20 -1.21
O -0.93 -1.42 -1.29
H 2.46 -1.05 1.29
H 0.02 -1.39 0.93
H 0.46 -0.52 2.39
H -0.21 1.61 1.39
H -1.52 0.46 1.46
H -1.48 1.83 -0.60
H 0.04 1.13 -1.08
H -2.55 -0.42 -0.65
H -1.95 0.13 -2.21
H -0.17 -1.29 -1.86

19
N#C[C@@H](Br)CCCCO conformer 3, 0.036 eV
N -3.47 -3.14 -0.64
C -2.40 -2.69 -0.68
C -1.07 -2.10 -0.69
Br -0.33 -2.32 -2.48
C -1.10 -0.63 -0.27
C 0.29 -0.03 -0.11
C 0.22 1.42 0.35
C 1.59 2.02 0.57
O 2.22 1.29 1.61
H -0.42 -2.67 -0.04
H -1.69 -0.07 -1.00
H -1.64 -0.58 0.68
H 0.83 -0.09 -1.05
H 0.85 -0.61 0.63
H -0.31 2.02 -0.40
H -0.35 1.49 1.28
H 2.18 1.96 -0.35
H 1.49 3.07 0.84
H 3.09 1.66 1.76

19
N#C[C@@H](Br)CCCCO conformer 4, 0.044 eV
N 1.45 2.72 -2.07
C 1.73 2.18 -1.08
C 2.04 1.47 0.15
Br 2.94 2.72 1.36
C 0.80 0.88 0.82
C 0.14 -0.18 -0.05
C -1.09 -0.77 0.63
C -1.74 -1.85 -0.20
O -2.17 -1.26 -1.42
H 2.78 0.70 -0.06
H 1.11 0.46 1.77
H 0.10 1.69 1.03
H -0.14 0.25 -1.01
H 0.86 -0.98 -0.26
H -0.81 -1.19 1.60
H -1.82 0.02 0.81
H -2.60 -2.26 0.34
H -1.03 -2.66 -0.39
H -2.56 -1.95 -1.97

N#C[C@@H](Br)CCCl

| conformer | shape | relative energy (eV) |
| --- | --- | --- |
| 1 | C2-C3-C5-C6 176°; C3-C5-C6-Cl7 -61° | 0.000 |
| 2 | C2-C3-C5-C6 61°; C3-C5-C6-Cl7 63° | 0.008 |
| 3 | C2-C3-C5-C6 -57°; C3-C5-C6-Cl7 -180° | 0.058 |
| 4 | C2-C3-C5-C6 61°; C3-C5-C6-Cl7 178° | 0.075 |
| 5 | C2-C3-C5-C6 174°; C3-C5-C6-Cl7 -178° | 0.078 |

12
N#C[C@@H](Br)CCCl conformer 1, 0.000 eV
N -0.61 -2.54 -2.05
C -0.37 -1.88 -1.13
C -0.09 -1.00 0.00
Br 1.55 -1.60 0.86
C 0.01 0.45 -0.45
C 0.22 1.42 0.70
Cl -1.16 1.36 1.84
H -0.87 -1.12 0.75
H 0.85 0.55 -1.14
H -0.90 0.70 -0.98
H 1.11 1.19 1.27
H 0.27 2.44 0.33

12
N#C[C@@H](Br)CCCl conformer 2, 0.008 eV
N 0.86 2.66 0.17
C 0.51 1.65 0.59
C 0.06 0.33 1.05
Br -1.09 0.57 2.60
C -0.68 -0.42 -0.04
C 0.19 -0.68 -1.26
Cl 1.59 -1.72 -0.84
H 0.92 -0.23 1.41
H -1.03 -1.37 0.37
H -1.55 0.16 -0.35
H -0.37 -1.20 -2.03
H 0.60 0.24 -1.67

12
N#C[C@@H](Br)CCCl conformer 3, 0.058 eV
N 1.78 -2.21 0.18
C 1.52 -1.09 0.04
C 1.16 0.31 -0.09
Br 1.29 0.82 -1.97
C -0.23 0.60 0.46
C -1.32 -0.24 -0.17
Cl -2.90 0.18 0.54
H 1.90 0.92 0.41
H -0.21 0.41 1.54
H -0.45 1.66 0.32
H -1.40 -0.06 -1.24
H -1.16 -1.30 0.00

12
N#C[C@@H](Br)CCCl conformer 4, 0.075 eV
N 0.70 2.36 -1.40
C 0.66 1.67 -0.47
C 0.58 0.75 0.66
Br 0.25 1.77 2.28
C -0.51 -0.30 0.47
C -0.23 -1.15 -0.76
Cl -1.49 -2.40 -0.93
H 1.56 0.29 0.80
H -0.53 -0.93 1.35
H -1.47 0.19 0.37
H -0.25 -0.56 -1.67
H 0.72 -1.67 -0.69